## Conformers (computed, gas phase, atoms numbered as in the SMILES, hydrogens last, from a machine-learned potential, ±0.4 kJ/mol)

### O=C(/C=C/C1CC1)OC[C@@H]1CO1

conformer	shape	relative energy (kJ/mol)
1	O1-C2-C3-C4 1°; C3-C4-C5-C6 75°; O1-C2-O8-C9 0°; C2-O8-C9-C10 80°; O8-C9-C10-C11 146°	0.00
2	O1-C2-C3-C4 -1°; C3-C4-C5-C6 0°; O1-C2-O8-C9 0°; C2-O8-C9-C10 80°; O8-C9-C10-C11 147°	0.11
3	O1-C2-C3-C4 1°; C3-C4-C5-C6 74°; O1-C2-O8-C9 1°; C2-O8-C9-C10 86°; O8-C9-C10-C11 -102°	0.17
4	O1-C2-C3-C4 0°; C3-C4-C5-C6 71°; O1-C2-O8-C9 -1°; C2-O8-C9-C10 179°; O8-C9-C10-C11 151°	1.11
5	O1-C2-C3-C4 -177°; C3-C4-C5-C6 37°; O1-C2-O8-C9 1°; C2-O8-C9-C10 -178°; O8-C9-C10-C11 -94°	5.12

### O=C(/C=C\C1CC1)OC[C@@H]1CO1

conformer	shape	relative energy (kJ/mol)
1	O1-C2-C3-C4 1°; C3-C4-C5-C6 -146°; O1-C2-O8-C9 1°; C2-O8-C9-C10 88°; O8-C9-C10-C11 -99°	0.00
2	O1-C2-C3-C4 -3°; C3-C4-C5-C6 -146°; O1-C2-O8-C9 0°; C2-O8-C9-C10 79°; O8-C9-C10-C11 148°	0.08
3	O1-C2-C3-C4 3°; C3-C4-C5-C6 -146°; O1-C2-O8-C9 0°; C2-O8-C9-C10 80°; O8-C9-C10-C11 147°	0.08
4	O1-C2-C3-C4 -3°; C3-C4-C5-C6 -146°; O1-C2-O8-C9 -1°; C2-O8-C9-C10 175°; O8-C9-C10-C11 151°	0.91